# Conformers of O=C(O)CNc1ccc([N+](=O)[O-])cc1 (computed, isolated molecules, atoms numbered as in the SMILES, hydrogens last, ±0.1 kcal/mol)

| conformer | shape | relative energy (kcal/mol) |
| --- | --- | --- |
| 1 | O1-C2-O3-H15 1°; O1-C2-C4-N5 8°; C2-C4-N5-C6 -166°; C4-N5-C6-C7 167°; C8-C9-N10-O11 179° | 0.00 |
| 2 | O1-C2-O3-H15 -1°; O1-C2-C4-N5 -18°; C2-C4-N5-C6 -65°; C4-N5-C6-C7 -18°; C8-C9-N10-O11 0° | 1.28 |
| 3 | O1-C2-O3-H15 1°; O1-C2-C4-N5 -147°; C2-C4-N5-C6 60°; C4-N5-C6-C7 17°; C8-C9-N10-O11 -180° | 1.83 |
| 4 | O1-C2-O3-H15 1°; O1-C2-C4-N5 -162°; C2-C4-N5-C6 -170°; C4-N5-C6-C7 165°; C8-C9-N10-O11 179° | 2.58 |